Calculated positions (Å), a molecule relaxed and distorted. Atoms in the order of the SMILES, hydrogens last

F/C=C/C=C/C=C\Cl:

0.39 eV higher:
atom x y z
F1 2.85 0.91 2.95
C2 2.25 0.89 1.80
C3 1.18 0.31 1.45
C4 0.58 0.33 0.13
C5 -0.56 -0.31 -0.17
C6 -1.14 -0.27 -1.50
C7 -2.27 -0.88 -1.87
Cl8 -3.24 -1.83 -0.80
H9 2.89 1.54 1.03
H10 0.69 -0.25 2.24
H11 1.10 0.90 -0.63
H12 -1.08 -0.87 0.59
H13 -0.63 0.30 -2.26
H14 -2.67 -0.83 -2.87

Relaxed:
atom x y z
F1 2.85 0.91 2.95
C2 2.31 0.95 1.73
C3 1.18 0.31 1.45
C4 0.58 0.33 0.13
C5 -0.56 -0.31 -0.17
C6 -1.14 -0.27 -1.50
C7 -2.27 -0.88 -1.87
Cl8 -3.24 -1.83 -0.80
H9 2.89 1.54 1.03
H10 0.69 -0.25 2.24
H11 1.10 0.90 -0.63
H12 -1.08 -0.87 0.59
H13 -0.63 0.30 -2.26
H14 -2.67 -0.83 -2.87